## Electron affinities of radicals, calculated (isolated molecules, 298.15 K, ±0.6 kcal/mol)

radical: anion; electron affinity (kcal/mol)
- COC(=O)C1=C[N]c2cc(C(=O)O)ccc21: COC(=O)c1c[n-]c2cc(C(=O)O)ccc12; 79.0
- COC(=O)c1c[nH]c2cc(C([O])=O)ccc12: COC(=O)c1c[nH]c2cc(C(=O)[O-])ccc12; 84.0